# Calculated bond lengths and angles (gas phase, atoms numbered as in the SMILES, hydrogens last)

## CC(=O)C/C=C/CC=O

{"bond": "C1-C2", "length_angstrom": 1.505}
{"bond": "C2=O3", "length_angstrom": 1.211}
{"bond": "C2-C4", "length_angstrom": 1.522}
{"bond": "C4-C5", "length_angstrom": 1.500}
{"bond": "C5=C6", "length_angstrom": 1.332}
{"bond": "C6-C7", "length_angstrom": 1.492}
{"bond": "C7-C8", "length_angstrom": 1.508}
{"bond": "C8=O9", "length_angstrom": 1.206}
{"bond": "C1-H10", "length_angstrom": 1.091}
{"bond": "C1-H11", "length_angstrom": 1.090}
{"bond": "C1-H12", "length_angstrom": 1.085}
{"bond": "C4-H13", "length_angstrom": 1.089}
{"bond": "C4-H14", "length_angstrom": 1.091}
{"bond": "C5-H15", "length_angstrom": 1.085}
{"bond": "C6-H16", "length_angstrom": 1.084}
{"bond": "C7-H17", "length_angstrom": 1.093}
{"bond": "C7-H18", "length_angstrom": 1.096}
{"bond": "C8-H19", "length_angstrom": 1.105}

{"angle": "C1-C2-O3", "value_degrees": 122.7}
{"angle": "C1-C2-C4", "value_degrees": 116.3}
{"angle": "O3-C2-C4", "value_degrees": 121.0}
{"angle": "C2-C4-C5", "value_degrees": 108.9}
{"angle": "C4-C5-C6", "value_degrees": 124.1}
{"angle": "C5-C6-C7", "value_degrees": 123.9}
{"angle": "C6-C7-C8", "value_degrees": 113.2}
{"angle": "C7-C8-O9", "value_degrees": 124.3}

## CC(=O)C/C=C\CCCl

{"bond": "C1-C2", "length_angstrom": 1.505}
{"bond": "C2=O3", "length_angstrom": 1.212}
{"bond": "C2-C4", "length_angstrom": 1.519}
{"bond": "C4-C5", "length_angstrom": 1.510}
{"bond": "C5=C6", "length_angstrom": 1.336}
{"bond": "C6-C7", "length_angstrom": 1.497}
{"bond": "C7-C8", "length_angstrom": 1.519}
{"bond": "C8-Cl9", "length_angstrom": 1.792}
{"bond": "C1-H10", "length_angstrom": 1.091}
{"bond": "C1-H11", "length_angstrom": 1.090}
{"bond": "C1-H12", "length_angstrom": 1.085}
{"bond": "C4-H13", "length_angstrom": 1.090}
{"bond": "C4-H14", "length_angstrom": 1.088}
{"bond": "C5-H15", "length_angstrom": 1.083}
{"bond": "C6-H16", "length_angstrom": 1.083}
{"bond": "C7-H17", "length_angstrom": 1.090}
{"bond": "C7-H18", "length_angstrom": 1.092}
{"bond": "C8-H19", "length_angstrom": 1.085}
{"bond": "C8-H20", "length_angstrom": 1.085}

{"angle": "C1-C2-O3", "value_degrees": 122.2}
{"angle": "C1-C2-C4", "value_degrees": 116.6}
{"angle": "O3-C2-C4", "value_degrees": 121.1}
{"angle": "C2-C4-C5", "value_degrees": 109.1}
{"angle": "C4-C5-C6", "value_degrees": 124.8}
{"angle": "C5-C6-C7", "value_degrees": 125.7}
{"angle": "C6-C7-C8", "value_degrees": 112.7}
{"angle": "C7-C8-Cl9", "value_degrees": 111.5}